Geometry (calculated, gas phase, Å, at the energy minimum)

CO[C@H]1C[C@H]2NCC[C@@]2(C(C)=O)[C@H](COC2CCC2)S1, C15H25NO3S

Rotational constants (GHz): 0.555, 0.225, 0.198

45
C15H25NO3S
H 2.7713 -1.3668 -2.9989
H 1.2598 -0.5098 -3.2598
C -3.0883 -1.8367 -2.9625
H -2.7477 -2.7820 -0.6375
H 2.9497 -0.6766 -0.7425
C 0.8447 -0.7503 -0.3404
H -1.2560 3.1850 3.6384
C 2.0336 -0.3477 -1.2299
H 1.3661 4.1282 0.8254
H -0.7417 -3.1407 0.5697
H -1.1450 2.0833 -0.8323
H 0.6078 1.9544 -0.5741
H 0.0415 1.9680 3.5273
C -0.6106 -2.9630 -0.4961
H 0.2136 -2.3685 -2.7117
H -0.5571 -3.9362 -0.9895
H 0.7330 -0.8677 3.1740
C 0.8025 3.9531 3.0210
H 0.4130 4.9691 2.9933
H 1.8153 2.5976 1.6298
C 0.7127 -2.2491 -0.7472
H -2.9716 -1.8865 -4.0406
O -0.5614 1.5599 1.0768
O -1.8491 -2.2251 -2.3985
C 1.8186 -1.1090 -2.5363
H 2.1227 0.7270 -1.3715
H -0.4261 0.0572 -1.8571
C -0.3615 1.5146 -0.3180
H 1.4794 -2.7905 -0.1792
C 1.2167 -0.5484 1.1341
C -1.8578 -2.2473 -0.9887
O 2.1865 0.1219 1.4256
H -3.8829 -2.5202 -2.6505
N 1.0641 -2.3166 -2.1712
C -0.3997 0.0637 -0.7647
S -2.0046 -0.6086 -0.2261
C 0.4182 -1.2411 2.2040
H -0.6473 -1.0828 2.0551
C -0.3391 2.8441 1.6052
H -3.3527 -0.8217 -2.6629
C -0.3343 2.9108 3.1321
H 1.6051 3.8984 3.7505
H -1.0494 3.5564 1.1686
C 1.0952 3.4148 1.6006
H 0.6130 -2.3146 2.1562

CO[C@H]1C[C@H]2NCC[C@@]2(C(C)=O)[C@@H](COC2CCC2)S1, C15H25NO3S

Rotational constants (GHz): 0.430, 0.220, 0.172

45
C15H25NO3S
O -3.6214 -0.3994 0.1811
H -3.3114 -1.9648 -1.1438
H 1.4186 3.5299 2.4088
H 4.5940 -2.1850 -3.3078
H 2.3414 -0.2483 -4.0922
H -0.8206 -0.0617 4.1110
O 1.7416 0.1247 -1.6409
H -4.5975 -0.8170 -1.5956
H 0.1700 1.6035 -0.3870
C -1.2786 -0.5887 3.2726
C -0.2234 0.6040 1.4924
H 0.0922 3.3215 1.2328
H -1.9747 2.4593 0.1215
H -1.4812 2.1175 2.4383
C 1.0138 2.8954 1.6260
C 0.8168 1.4996 2.1759
C -1.6415 1.2141 1.8408
C 3.5495 -1.9879 -3.5411
H 2.1613 0.2353 0.3770
N -2.3320 0.2429 2.6904
C -4.1149 -1.3324 -0.7604
H -3.4348 1.9966 0.9851
H 3.6975 -0.4626 -1.3749
H 2.9532 -2.8561 -1.5238
H -3.2351 0.9797 -1.2668
H 4.0232 0.2326 -3.7584
H 0.7258 -1.0820 2.5083
O 1.4553 1.1261 3.1347
H -1.6970 -1.5220 3.6434
C 2.6486 -2.1523 -2.2949
H -0.6315 -1.5096 1.4362
H 1.2643 -1.2060 -0.1301
C -0.2563 -0.7771 2.1529
H -4.8455 -1.9468 -0.2440
C 0.0714 0.5847 -0.0120
H 3.2750 -2.5406 -4.4347
H -2.9048 -0.3407 2.0930
C 2.8468 -0.6421 -2.0435
C -2.4691 1.6309 0.6323
C 3.2350 -0.4740 -3.5125
C 1.3798 -0.1303 -0.3037
H 1.7337 2.8524 0.8069
C -2.7445 0.5445 -0.3910
H 1.6130 -2.3381 -2.5798
S -1.2060 -0.2294 -1.0225

C=CC[C@H](Cl)CCc1ccco1, C10H13ClO

Rotational constants (GHz): 1.038, 0.533, 0.414

25
C10H13ClO
H -1.9257 1.9496 0.5375
C 0.1917 1.9458 0.5515
H -2.2316 -0.4944 0.6462
H -0.7284 -2.7126 -3.2776
H 3.2377 3.1661 0.5326
H 0.9148 -2.0282 -1.6320
H -1.2362 -0.0498 -0.7359
C 2.2504 2.7925 0.3287
H 0.8089 -0.6158 0.5911
Cl -0.2182 -1.2215 2.5932
H -1.1822 1.3113 1.9986
H -1.9335 -3.1097 -1.9336
O 0.4083 2.1842 -0.7758
C -1.1095 1.3303 0.9125
C -0.0580 -2.3838 -1.3073
H 0.4431 -3.0768 0.6432
H 1.9819 2.9492 -1.8825
H 1.3966 2.2034 2.3353
C -0.2931 -2.4240 0.1714
C -0.9534 -2.7525 -2.2218
H -1.2816 -2.8327 0.3881
C -1.2621 -0.0859 0.3549
C 1.6637 2.7005 -0.8873
C -0.1724 -1.0409 0.8000
C 1.2887 2.2959 1.2691

CC(C)(C)C1CCNCC1, C9H19N

Rotational constants (GHz): 2.323, 0.871, 0.763

29
C9H19N
H -2.2651 1.0528 -0.0383
H 2.6285 1.2577 -0.8133
C 0.3385 -0.0462 0.1104
H 1.0078 0.5605 -3.1250
H 2.4534 -1.1902 -1.3075
H 1.2415 -0.2321 0.7093
H 0.1110 -1.7629 2.2069
H 1.5241 -1.6758 -2.7158
H -1.4648 0.7178 2.9730
C 0.4991 1.3395 -0.5197
C 1.5626 -0.9560 -1.8982
H 1.8112 2.3720 -1.8964
C -0.8527 -1.5492 1.7405
C -0.6942 0.8693 2.2160
C 1.7302 1.3935 -1.4228
H 0.2784 0.7722 2.7025
C 0.3252 -1.0871 -1.0121
H 0.5893 2.1104 0.2468
H -0.3859 1.5777 -1.1175
H -3.0026 -0.0233 1.1428
H -0.5667 -0.9501 -1.6311
H -1.0627 -2.3355 1.0170
H -1.6194 -1.6011 2.5147
H -0.7916 1.8897 1.8481
H 0.2849 -2.0986 -0.6055
H -2.3830 -0.6792 -0.3677
N 1.7526 0.3737 -2.4636
C -0.8509 -0.1614 1.0962
C -2.1987 0.0617 0.4100

C=C[C@H](SC)S/C=C/[SiH3], C6H12S2Si

Rotational constants (GHz): 1.350, 0.519, 0.481

21
C6H12S2Si
H 2.0990 1.3239 2.7375
H -2.9251 2.4854 -1.1281
Si -0.3427 -3.6700 0.5210
C 0.6008 1.6242 -0.4031
H 0.6072 -2.7033 -1.6684
H -1.8257 1.3794 -1.9800
C 1.3103 1.4471 2.0102
S 0.6875 0.1652 -1.5049
H -1.4745 -4.4506 -0.0202
H 0.9110 2.4353 -1.0655
H 0.3002 1.5434 2.3835
H 2.6176 1.3702 0.3752
S -1.0568 2.0000 0.2108
H -0.1641 -0.7329 0.5583
H 0.7375 -4.6228 0.8496
H -1.4536 3.1216 -1.8839
C -1.8851 2.2709 -1.3606
C 0.2008 -1.0945 -0.3973
C 0.2345 -2.4018 -0.6935
H -0.7719 -2.9729 1.7498
C 1.5932 1.4822 0.7096